## Computed reaction enthalpies from bond strengths (isolated molecules, 298.15 K, bond dissociation enthalpies in kJ/mol, from a machine-learned potential, ±2 kJ/mol)

ClC1C=CCC=C1 + ClCl -> ClC1(Cl)C=CCC=C1 + Cl
Broken: C-H in ClC1C=CCC=C1 316.6, Cl-Cl in ClCl 242.0
Formed: C-Cl in ClC1(Cl)C=CCC=C1 244.7, H-Cl in Cl 431.1
ΔH = 558.6 - 675.8 = -117.2 kJ/mol

Fc1ccc2nc(C3CC3)[nH]c2c1 + N -> NF + c1ccc2[nH]c(C3CC3)nc2c1
Broken: F-C in Fc1ccc2nc(C3CC3)[nH]c2c1 522.3, N-H in N 448.6
Formed: F-N in NF 291.8, C-H in c1ccc2[nH]c(C3CC3)nc2c1 467.0
ΔH = 970.9 - 758.8 = 212.1 kJ/mol